# Calculated geometry (gas phase, Å, at the energy minimum)

30
C13H13NO2S
C -0.809 -1.045 -1.074
C -0.196 0.938 -4.186
C -1.516 -2.759 3.352
H -1.483 -3.819 3.558
H -1.402 -0.181 2.932
C -0.743 0.070 -3.257
C -0.676 -1.146 0.262
H -2.491 -2.294 3.276
H -1.659 -0.455 -3.496
H -0.656 1.109 -5.146
H 1.454 -0.198 4.088
H 2.533 1.931 -2.430
H 0.571 -2.522 3.291
C 1.613 1.409 -2.640
O 2.604 3.093 -4.515
C 0.445 0.170 3.938
O 0.990 2.669 -5.896
C 0.978 1.600 -3.856
H -1.271 -1.885 0.784
H -0.998 1.607 4.471
C 1.049 0.538 -1.719
C -0.399 -2.045 3.214
H -1.540 -1.709 -1.522
N 1.569 2.523 -4.829
S 0.365 -0.215 1.301
C -0.147 -0.137 -2.004
C -0.387 -0.578 2.940
H 0.633 1.735 5.331
H 1.563 0.370 -0.785
C 0.004 1.226 4.616
SMILES: C=CC(C=C)S/C=C\c1ccc([N+](=O)[O-])cc1

32
C11H18O3
C -1.731 2.642 -0.417
H 0.850 -2.630 -0.451
C 0.579 -0.350 1.413
H 0.115 0.996 -1.680
H 1.289 -2.274 2.101
C -1.084 -1.019 -0.376
H 0.570 1.564 2.501
H -3.162 -0.637 -2.800
O -1.693 -1.766 0.349
C -2.904 -1.058 -1.834
H -2.916 -2.144 -1.871
H -0.327 -0.576 1.968
C 0.329 -0.546 -0.121
O -1.055 1.920 0.588
H 2.028 1.268 1.547
H 3.074 -0.658 0.229
H 0.755 2.811 0.164
O -1.585 -0.583 -1.548
H 1.631 -1.528 -1.592
C 1.320 -1.650 -0.555
C 0.342 1.815 0.356
H 1.722 0.869 -0.974
H 2.343 -0.942 2.575
H 3.112 -2.402 0.463
C 0.944 1.135 1.573
H -1.279 3.629 -0.559
H -3.599 -0.723 -1.069
C 1.710 -1.322 1.773
H -2.757 2.765 -0.084
C 0.653 0.817 -0.753
H -1.729 2.111 -1.372
C 2.458 -1.531 0.457
SMILES: COC(=O)[C@]12CCC[C@H]1C[C@H](OC)C2

32
C11H18O3
H -0.506 2.692 -1.229
C -0.909 0.381 0.247
H -1.081 -1.161 1.759
C 1.257 1.482 0.917
H 1.138 2.983 3.061
O -0.203 -2.105 -1.342
H -2.536 1.310 -0.888
C 1.180 -0.950 0.210
H -1.195 1.067 1.045
C 0.758 0.964 -1.480
H 1.649 1.570 -1.628
O 1.136 1.093 2.203
H -0.949 -4.017 -1.078
C 1.649 2.029 3.155
C 0.640 0.476 -0.029
H -2.179 -2.763 -1.340
C -1.160 -1.068 0.674
O 1.770 2.528 0.606
H -1.144 -3.280 -2.683
C -0.020 -1.872 0.048
H -1.755 -0.053 -1.696
H 1.463 1.589 4.128
H -0.740 1.897 -2.787
H 1.555 -1.049 1.227
H -2.148 -1.426 0.384
C -1.579 0.820 -1.065
H 0.129 -2.836 0.548
H 2.714 2.182 3.000
H 0.803 0.095 -2.136
H 1.978 -1.208 -0.485
C -0.543 1.722 -1.730
C -1.172 -3.090 -1.614
SMILES: COC(=O)[C@]12CCC[C@H]1C[C@@H](OC)C2

32
C11H18O3
H 1.213 -1.656 -1.025
H -0.583 -3.784 1.875
H 2.091 -0.500 2.094
C 0.077 -0.031 -1.926
C -0.315 -0.711 0.973
C 1.873 0.347 1.446
O 0.033 -1.989 1.201
H -1.856 -2.829 1.064
O -0.896 -1.058 -2.039
O -1.397 -0.268 1.267
H 0.675 1.163 3.075
C 0.850 0.047 0.350
H -2.493 0.132 -2.637
H 0.463 0.191 -2.928
C -1.012 -2.797 1.749
H 2.165 -0.191 -1.327
C 0.471 1.461 -0.079
H 1.977 2.223 2.578
H -0.796 2.108 1.555
H 2.805 0.659 0.971
H -1.493 1.042 -0.871
C 1.194 -0.570 -1.003
H -1.487 -0.522 -3.948
H 0.439 3.288 1.111
C -0.490 1.252 -1.240
C 1.219 1.534 2.208
H 1.402 1.858 -0.505
H -1.344 -2.396 2.704
H -2.569 -1.595 -3.031
H -0.538 2.101 -1.920
C -1.911 -0.734 -2.960
C 0.230 2.225 1.217
SMILES: COC(=O)[C@]12CCC[C@@H]1C[C@H](OC)C2

32
C11H18O3
H -1.132 0.898 2.190
O -1.314 -1.520 0.968
H -1.260 1.995 -0.560
C 1.177 -0.561 -2.421
O -0.456 2.718 1.516
C -0.835 -1.352 -0.129
H 1.178 -1.572 -2.821
H 1.067 1.416 -0.701
O -0.567 -2.377 -0.957
C 0.947 0.418 -0.261
C -0.470 0.003 -0.707
H 2.890 -0.150 -1.086
C -0.146 3.082 2.841
C -0.879 -3.668 -0.422
H 1.709 0.071 -3.131
H -1.935 -3.728 -0.173
H -2.340 0.791 0.162
H 1.888 -1.504 -0.572
H -0.115 4.168 2.877
H 0.826 -0.327 1.775
H -0.909 2.719 3.535
H -0.627 -4.374 -1.205
C -0.280 -0.039 -2.224
H -0.293 -3.859 0.473
H 0.825 2.690 3.156
C -0.566 1.312 1.352
C -1.299 1.067 0.010
C 0.825 0.621 1.236
H 1.608 1.254 1.649
C 1.866 -0.513 -1.027
H -1.010 -0.658 -2.739
H -0.372 0.978 -2.604
SMILES: COC(=O)[C@]12CCC[C@@H]1C[C@@H](OC)C2

28
C11H16O
C 1.571 0.656 -0.254
C -0.214 3.152 3.361
H -0.085 4.881 4.558
C 0.066 -0.643 -1.763
H -0.854 -5.110 -2.798
H 0.633 3.339 5.280
H -0.869 1.159 2.957
C -0.934 -4.076 -2.475
C 1.311 0.011 -1.411
C 0.990 1.477 1.983
H -1.728 -3.992 -1.726
H -0.747 -0.628 -1.045
H 2.553 1.095 -0.128
H -1.820 -1.492 -4.223
H 0.669 -1.306 -3.665
O -1.241 -3.310 -3.620
H -0.342 0.412 0.777
H -2.151 -1.817 -2.512
C 0.066 1.692 3.143
H 0.506 1.278 4.054
H 2.096 -0.035 -2.156
H -0.711 3.668 2.547
C -0.132 -1.266 -2.934
C 0.129 3.827 4.456
C -1.413 -1.937 -3.315
C 0.656 0.828 0.857
H 1.985 1.903 2.070
H 0.009 -3.765 -2.020
SMILES: C=CC/C=C/C=C\C=C\COC